Computed forces (±0.009 eV/Å), one bond to hydrogen stretched or pressed. Atoms in the order of the SMILES, hydrogens last

| molecule | bond | relaxed length (Å) | length (Å) | force on H, away from its neighbour (eV/Å) | energy above the relaxed shape (eV) |
| --- | --- | --- | --- | --- | --- |
| CC(C)[C@H]1CCC=C1N | C7–H22 | 1.08 | 0.96 | 6.66 | 0.38 |